# Conformers (computed, isolated molecules, atoms numbered as in the SMILES, hydrogens last, machine-learned potential, ±0.1 kcal/mol)

## CC(C)[C@@]1(OCCO[C@H]2CCC[C@@H](C)C2)OCCCS1

conformer: shape | energy above the lowest (kcal/mol)
1: C1-C2-C4-O5 52°; C2-C4-O5-C6 62°; C4-O5-C6-C7 157°; O5-C6-C7-O8 -70°; C6-C7-O8-C9 137° | 0.00
2: C1-C2-C4-O5 -81°; C2-C4-O5-C6 65°; C4-O5-C6-C7 150°; O5-C6-C7-O8 178°; C6-C7-O8-C9 80° | 2.93
3: C1-C2-C4-O5 -176°; C2-C4-O5-C6 -58°; C4-O5-C6-C7 -156°; O5-C6-C7-O8 67°; C6-C7-O8-C9 68° | 3.87
4: C1-C2-C4-O5 -172°; C2-C4-O5-C6 -87°; C4-O5-C6-C7 67°; O5-C6-C7-O8 166°; C6-C7-O8-C9 178° | 5.60
5: C1-C2-C4-O5 54°; C2-C4-O5-C6 169°; C4-O5-C6-C7 172°; O5-C6-C7-O8 -180°; C6-C7-O8-C9 86° | 7.09

## C=C[C@@H](N/C=C\NC(C)=O)c1ccc(OC)cc1

1: C1-C2-C3-N4 -8°; C2-C3-N4-C5 -180°; C3-N4-C5-C6 165°; C5-C6-N7-C8 -40°; C6-N7-C8-C9 -179°; hydrogen bond N4-H···O10 1.87 Å | 0.00
2: C1-C2-C3-N4 117°; C2-C3-N4-C5 -173°; C3-N4-C5-C6 173°; C5-C6-N7-C8 -171°; C6-N7-C8-C9 -173° | 1.16
3: C1-C2-C3-N4 123°; C2-C3-N4-C5 -68°; C3-N4-C5-C6 -165°; C5-C6-N7-C8 168°; C6-N7-C8-C9 176° | 1.48
4: C1-C2-C3-N4 -12°; C2-C3-N4-C5 -175°; C3-N4-C5-C6 168°; C5-C6-N7-C8 -168°; C6-N7-C8-C9 -175° | 1.74
5: C1-C2-C3-N4 117°; C2-C3-N4-C5 45°; C3-N4-C5-C6 35°; C5-C6-N7-C8 -175°; C6-N7-C8-C9 -173° | 1.92

## C=Cc1cccc2ccc(SC)cc12

1: C1-C2-C3-C4 39°; C9-C10-S11-C12 179° | 0.00
2: C1-C2-C3-C4 38°; C9-C10-S11-C12 -32° | 1.31
3: C1-C2-C3-C4 -38°; C9-C10-S11-C12 62° | 1.38

## C=C(C)[C@@H](O)[C@H](O)CC=O

1: C1-C2-C4-O5 126°; C2-C4-O5-H17 167°; C2-C4-C6-O7 -176°; C4-C6-O7-H19 171°; C4-C6-C8-C9 178°; hydrogen bond O5-H···O7 2.14 Å; hydrogen bond O7-H···O10 2.13 Å | 0.00
2: C1-C2-C4-O5 126°; C2-C4-O5-H17 164°; C2-C4-C6-O7 -175°; C4-C6-O7-H19 -73°; C4-C6-C8-C9 68°; hydrogen bond O5-H···O7 2.19 Å; hydrogen bond O7-H···O10 2.04 Å | 0.96
3: C1-C2-C4-O5 138°; C2-C4-O5-H17 81°; C2-C4-C6-O7 -73°; C4-C6-O7-H19 -179°; C4-C6-C8-C9 175°; hydrogen bond O5-H···O7 2.17 Å; hydrogen bond O7-H···O10 2.03 Å | 1.35
4: C1-C2-C4-O5 -41°; C2-C4-O5-H17 167°; C2-C4-C6-O7 -179°; C4-C6-O7-H19 170°; C4-C6-C8-C9 178°; hydrogen bond O5-H···O7 2.16 Å; hydrogen bond O7-H···O10 2.11 Å | 1.72
5: C1-C2-C4-O5 -119°; C2-C4-O5-H17 76°; C2-C4-C6-O7 -72°; C4-C6-O7-H19 -178°; C4-C6-C8-C9 175°; hydrogen bond O7-H···O10 2.04 Å | 1.75

## NC(=O)[C@@H](Oc1ccc2cccnc2c1)c1cnncn1

1: H22-N1-C2-O3 -180°; N1-C2-C4-O5 -8°; C2-C4-O5-C6 -168°; C4-O5-C6-C7 -178°; C2-C4-C16-C17 74° | 0.00
2: H22-N1-C2-O3 2°; N1-C2-C4-O5 16°; C2-C4-O5-C6 -167°; C4-O5-C6-C7 -177°; C2-C4-C16-C17 -74° | 0.19
3: H22-N1-C2-O3 -11°; N1-C2-C4-O5 167°; C2-C4-O5-C6 -71°; C4-O5-C6-C7 178°; C2-C4-C16-C17 -107° | 0.29
4: H22-N1-C2-O3 173°; N1-C2-C4-O5 -26°; C2-C4-O5-C6 -76°; C4-O5-C6-C7 -175°; C2-C4-C16-C17 99° | 0.92
5: H22-N1-C2-O3 -178°; N1-C2-C4-O5 -8°; C2-C4-O5-C6 -167°; C4-O5-C6-C7 1°; C2-C4-C16-C17 69° | 1.59

## C=C(C)C=C=CC(C)C

1: C1-C2-C4-C5 179°; C5-C6-C7-C8 121° | 0.00
2: C1-C2-C4-C5 -180°; C5-C6-C7-C8 2° | 0.08
3: C1-C2-C4-C5 1°; C5-C6-C7-C8 2° | 2.93
4: C1-C2-C4-C5 6°; C5-C6-C7-C8 -122° | 3.33